Bonds broken and formed, computed (isolated molecules, 298.15 K, bond dissociation enthalpies in kJ/mol, machine-learned potential, ±3 kJ/mol)

NC(=O)C1CCC(Cc2ccccc2)CC1 + N → NC(=O)C1CCC(N)CC1 + Cc1ccccc1; broken C-C in NC(=O)C1CCC(Cc2ccccc2)CC1 325, N-H in N 449; formed C-N in NC(=O)C1CCC(N)CC1 364, C-H in Cc1ccccc1 375; ΔH 774 - 739 = 35 kJ/mol